Computed electron affinities of radicals (isolated molecules, 298.15 K, ±0.02 eV):

radical: anion, electron affinity (eV)
- C=CC(C[O])CC(C=C)S(C)=O: C=CC(C[O-])CC(C=C)S(C)=O, 2.354
- C=C[C](CC(C=C)CO)S(C)=O: C=C[C-](CC(C=C)CO)S(C)=O, 1.934
- [CH2]S(=O)C(C=C)CC(C=C)CO: C=CC(CO)CC(C=C)S([CH2-])=O, 2.104